## Computed conformers (isolated molecules, atoms numbered as in the SMILES, hydrogens last, ±0.4 kJ/mol)

### O=CCCCCC[N+](=O)[O-]

conformer,shape,ΔE (kJ/mol)
1,O1-C2-C3-C4 -5°; C2-C3-C4-C5 -73°; C3-C4-C5-C6 173°; C4-C5-C6-C7 59°; C5-C6-C7-N8 57°,0.00
2,O1-C2-C3-C4 4°; C2-C3-C4-C5 71°; C3-C4-C5-C6 180°; C4-C5-C6-C7 179°; C5-C6-C7-N8 178°,2.94
3,O1-C2-C3-C4 4°; C2-C3-C4-C5 74°; C3-C4-C5-C6 -175°; C4-C5-C6-C7 70°; C5-C6-C7-N8 178°,3.78
4,O1-C2-C3-C4 0°; C2-C3-C4-C5 179°; C3-C4-C5-C6 180°; C4-C5-C6-C7 -179°; C5-C6-C7-N8 179°,4.69
5,O1-C2-C3-C4 -4°; C2-C3-C4-C5 -73°; C3-C4-C5-C6 174°; C4-C5-C6-C7 63°; C5-C6-C7-N8 176°,5.96

### CO[C@H]1OCOO1

conformer,shape,ΔE (kJ/mol)
1,C1-O2-C3-O4 174°,0.00
2,C1-O2-C3-O4 -53°,0.61
3,C1-O2-C3-O4 77°,6.95

### CN(C)[C@]1(N)CO[C@H]2N[C@H]21

conformer,shape,ΔE (kJ/mol)
1,C1-N2-C4-N5 179°; N2-C4-N5-H17 53°,0.00
2,C1-N2-C4-N5 177°; N2-C4-N5-H17 -65°,2.32
3,C1-N2-C4-N5 -57°; N2-C4-N5-H17 -47°,9.61
4,C1-N2-C4-N5 177°; N2-C4-N5-H17 164°,11.81
5,C1-N2-C4-N5 -58°; N2-C4-N5-H17 176°,12.84

### CN(C)[C@]1(N)CO[C@@H]2N[C@@H]21

conformer,shape,ΔE (kJ/mol)
1,C1-N2-C4-N5 -66°; N2-C4-N5-H17 77°,0.00
2,C1-N2-C4-N5 -63°; N2-C4-N5-H17 -165°,4.92
3,C1-N2-C4-N5 -66°; N2-C4-N5-H17 -171°,7.67
4,C1-N2-C4-N5 -66°; N2-C4-N5-H17 57°,9.00
5,C1-N2-C4-N5 70°; N2-C4-N5-H17 -73°,13.48

### Cc1ccc(/C=C\[C@H](O)P(C)C)cc1

conformer,shape,ΔE (kJ/mol)
1,C4-C5-C6-C7 -38°; C6-C7-C8-O9 -135°; C7-C8-O9-H23 56°; C7-C8-P10-C11 169°,0.00
2,C4-C5-C6-C7 -145°; C6-C7-C8-O9 -95°; C7-C8-O9-H23 -58°; C7-C8-P10-C11 -64°,2.92
3,C4-C5-C6-C7 -132°; C6-C7-C8-O9 -138°; C7-C8-O9-H23 -168°; C7-C8-P10-C11 40°,3.85
4,C4-C5-C6-C7 52°; C6-C7-C8-O9 -137°; C7-C8-O9-H23 -167°; C7-C8-P10-C11 41°,3.91
5,C4-C5-C6-C7 -129°; C6-C7-C8-O9 -128°; C7-C8-O9-H23 -63°; C7-C8-P10-C11 -168°,4.87

### COC(=O)c1ccc(N[N+](=O)[O-])o1

conformer,shape,ΔE (kJ/mol)
1,C1-O2-C3-O4 0°; O2-C3-C5-C6 -1°; C7-C8-N9-N10 32°; C8-N9-N10-O11 158°,0.00
2,C1-O2-C3-O4 0°; O2-C3-C5-C6 178°; C7-C8-N9-N10 32°; C8-N9-N10-O11 159°,0.64
3,C1-O2-C3-O4 0°; O2-C3-C5-C6 -179°; C7-C8-N9-N10 90°; C8-N9-N10-O11 -159°,1.02
4,C1-O2-C3-O4 0°; O2-C3-C5-C6 1°; C7-C8-N9-N10 89°; C8-N9-N10-O11 -159°,2.69